Conformers of N[C@]1(C(F)(F)F)CCS[C@H](Cl)[C@H]1O (computed, isolated molecules, atoms numbered as in the SMILES, hydrogens last, from a machine-learned potential, ±0.004 eV)

conformer: shape, relative energy (eV)
1: H14-N1-C2-C3 57°; N1-C2-C3-F4 172°; C10-C12-O13-H22 -59°; N1 on C2 equatorial; C3 on C2 axial; Cl11 on C10 equatorial; O13 on C12 equatorial, 0.000
2: H14-N1-C2-C3 169°; N1-C2-C3-F4 -73°; C10-C12-O13-H22 -56°; N1 on C2 equatorial; C3 on C2 axial; Cl11 on C10 equatorial; O13 on C12 equatorial, 0.049
3: H14-N1-C2-C3 -66°; N1-C2-C3-F4 170°; C10-C12-O13-H22 -54°, 0.138
4: H14-N1-C2-C3 169°; N1-C2-C3-F4 174°; C10-C12-O13-H22 -177°, 0.201